## Computed electron affinities of radicals (gas phase, 298.15 K, ±0.5 kcal/mol)

| radical | anion | electron affinity (kcal/mol) |
| --- | --- | --- |
| C=C[C](O)C=O | C=C[C-](O)C=O | 39.3 |
| C=CC(O)C=Cc1ccc([NH])cc1 | C=CC(O)C=Cc1ccc([NH-])cc1 | 47.2 |
| C=CC(O)[CH]C(C)=O | C=CC(O)[CH-]C(C)=O | 52.8 |
| C=CC([O])C=Cc1ccc(N)cc1 | C=CC([O-])C=Cc1ccc(N)cc1 | 53.2 |
| [CH2]C(=O)CC(O)C=C | C=CC(O)CC([CH2-])=O | 56.4 |
| C=CC([O])CC(C)=O | C=CC([O-])CC(C)=O | 59.1 |
| C=CC([O])C=O | C=CC([O-])C=O | 61.3 |